Geometry, calculated (gas phase, Å, at the energy minimum)

39
C15H19F3N2
H 0.313 2.750 -0.630
H 3.920 -2.969 -2.928
N -0.033 -0.409 1.412
N -0.651 -1.708 -0.556
F -2.593 -2.425 0.335
H 0.438 4.146 1.608
C 2.955 -2.567 -1.053
C -0.219 3.347 1.954
C 0.607 -2.058 -1.164
C -0.293 2.047 -0.051
H -0.335 -1.195 1.975
H 0.168 0.762 3.121
H -1.380 0.980 2.302
C 1.764 -2.244 -0.411
H -0.205 3.363 3.044
C -1.351 -2.781 -0.003
C 0.643 -2.202 -2.547
H 3.854 -2.709 -0.469
C 2.992 -2.713 -2.435
H 1.354 1.935 1.372
H 0.797 0.461 -1.003
C -1.636 3.539 1.376
C -1.699 2.653 0.110
F -1.424 -3.798 -0.856
H -2.444 1.867 0.232
H -0.815 0.705 -1.672
C -0.762 -0.426 0.143
H -1.835 -0.276 0.308
H 1.728 -2.116 0.659
C 1.834 -2.532 -3.182
C 0.266 2.018 1.376
C -0.301 0.831 2.139
H -2.391 3.227 2.097
H -1.985 3.217 -0.777
H -1.832 4.585 1.150
C -0.238 0.690 -0.745
F -0.800 -3.293 1.134
H -0.268 -2.055 -3.109
H 1.856 -2.646 -4.257
SMILES: FC(F)(F)N(c1ccccc1)[C@@H]1C[C@H]2CCC[C@H]2CN1

20
C7H10N2S
C 0.839 0.496 -1.063
C 1.038 -2.390 1.572
H 0.656 0.294 -3.098
H 1.648 0.889 1.670
H -2.587 0.698 -1.532
N 0.213 -0.072 -2.265
C 1.381 -0.111 1.363
C 1.412 -1.246 2.219
H -2.885 1.372 0.689
C -1.755 0.605 -0.834
S 0.650 -2.097 -0.070
H 1.698 -1.214 3.258
C -0.485 0.989 -1.535
H 1.673 1.172 -1.210
N -1.976 1.531 0.276
H -0.485 1.982 -1.966
H -1.690 -0.445 -0.539
H -1.293 1.352 1.002
H 0.967 -3.386 1.974
C 0.981 -0.418 0.089
SMILES: NC[C@@H]1N[C@@H]1c1cccs1

39
C12H25NSi
H 0.840 2.107 0.689
H -0.311 -3.309 -1.595
H 0.530 -2.070 -2.513
H 1.767 -0.399 0.752
H -0.852 0.969 3.738
C 1.278 2.192 -1.394
H -0.430 2.254 2.608
C 2.244 -0.097 -1.310
N -0.787 0.028 -1.415
C 0.004 -2.264 -1.578
H -1.708 -2.302 1.497
H -0.321 -1.967 2.536
H 1.852 -2.582 -0.507
Si -1.075 0.141 1.426
H -0.572 2.422 -0.300
H 3.064 1.641 -0.335
H -1.816 -1.470 -2.418
C 0.346 1.828 -0.245
C 2.564 1.389 -1.277
H 0.796 1.972 -2.348
C -0.338 1.185 2.800
C 0.925 -2.017 -0.386
H -2.761 1.800 0.622
H -3.400 0.811 1.930
H 1.486 3.263 -1.367
H 0.443 -2.396 0.515
H -1.933 -1.480 3.040
H -3.302 0.150 0.302
C -1.217 -1.362 -1.513
C 1.262 -0.530 -0.213
C -0.022 0.331 -0.187
C -2.789 0.786 1.026
H 0.721 0.962 2.948
C -1.271 -1.571 2.175
H -1.850 -1.671 -0.667
H 3.156 -0.690 -1.206
H 3.256 1.642 -2.082
H -1.594 0.639 -1.461
H 1.817 -0.334 -2.286
SMILES: C[Si](C)(C)[C@@]12CCCC[C@@H]1CCCN2

39
C12H25NSi
H -0.784 -2.431 -2.541
H 0.837 -2.177 -3.177
H 0.809 -3.489 -1.016
C -1.568 1.291 -1.082
H 2.260 0.560 3.065
H -0.577 -0.079 -3.230
C 0.164 -1.917 -2.357
C -1.430 -0.431 1.288
C 0.766 -2.399 -1.039
C -0.101 -0.417 -2.307
H 0.511 0.707 3.222
C -0.341 -0.543 0.210
H 3.647 0.395 0.632
H -0.765 2.020 -0.966
H 2.970 -0.140 -0.901
H -0.779 -2.529 0.272
Si 1.228 0.409 0.838
H 0.841 0.135 -2.215
H -2.807 0.983 2.145
C 2.867 -0.224 0.181
H 2.166 2.658 0.971
H -3.460 0.827 -0.192
C -1.003 -0.123 -1.118
H -1.870 -0.797 -1.222
H -2.931 2.470 0.121
N 0.062 -1.968 0.171
C 1.279 2.254 0.476
H 1.245 -0.879 2.951
H 3.057 -1.256 0.472
H -2.047 1.506 -2.040
H -1.255 1.672 1.731
H 1.794 -2.048 -0.986
C 1.306 0.180 2.694
H 1.384 2.456 -0.591
C -2.584 1.438 0.048
H 0.416 2.809 0.842
H -1.051 -0.767 2.253
H -2.234 -1.126 1.008
C -2.021 0.972 1.389
SMILES: C[Si](C)(C)[C@@]12CCCC[C@H]1CCCN2

24
C7H16S
H 2.514 0.464 0.523
C 1.601 1.032 0.694
H 1.559 1.835 -0.042
H -3.003 0.932 1.251
C 0.210 -0.594 -0.714
H 2.300 -0.961 -1.183
H 1.192 -2.153 -1.845
H -0.942 1.834 0.293
C -2.202 0.252 0.964
H -2.445 -0.123 -0.028
H 1.581 -2.175 -0.123
H -1.477 -1.942 1.555
H -0.886 0.965 -1.783
H -0.136 -0.245 -2.817
C 1.390 -1.524 -0.977
C 0.358 0.149 0.626
C -0.869 0.987 0.983
H 1.679 1.494 1.678
H 0.463 -0.620 1.398
C -0.004 0.336 -1.904
H -0.679 -1.228 -0.628
H 0.857 0.988 -2.053
S -2.338 -1.113 2.153
H -0.720 1.410 1.979
SMILES: CC(C)[C@@H](C)CCS

27
C11H16
C 1.813 0.995 -0.978
H 1.309 1.243 -2.976
H 1.404 -0.722 0.287
C 3.043 0.454 1.199
C -1.250 -0.288 -0.333
C 1.850 0.261 0.296
H -2.600 0.545 1.807
H 1.174 0.581 2.395
H -3.302 -0.851 -0.832
H -1.562 -2.148 0.772
H 2.395 1.912 -1.007
C -2.743 -0.365 1.225
C -2.784 -0.061 -0.287
H 3.814 1.128 0.858
H 1.599 2.111 1.501
C -0.686 -0.976 -1.522
H -0.617 -0.991 1.733
H 3.397 -0.405 1.748
C -1.403 -1.091 0.987
H -0.731 0.650 -0.138
H 0.570 -1.161 -3.166
H -3.564 -0.935 1.654
H -3.159 0.906 -0.615
C 0.342 -0.573 -2.283
H -1.200 -1.887 -1.816
C 1.720 1.041 1.585
C 1.170 0.627 -2.095
SMILES: C(/C=C\C1CC1)=C/C1CCC1